# Calculated reaction enthalpies from bond strengths (isolated molecules, 298.15 K, bond dissociation enthalpies in kJ/mol, machine-learned potential, ±2 kJ/mol)

CC(=O)C(O)C(=O)OCC(=O)O + hydrogen chloride, Cl → O=C(O)CCl + CC(=O)C(O)C(=O)O; broken C-O in CC(=O)C(O)C(=O)OCC(=O)O 357, Cl-H in hydrogen chloride, Cl 431; formed C-Cl in O=C(O)CCl 317, O-H in CC(=O)C(O)C(=O)O 473; ΔH 788 - 790 = -2 kJ/mol

CC(=O)C(O)C(=O)OCC=O + methane, C → CC(=O)OCC=O + CC(=O)CO; broken C-C in CC(=O)C(O)C(=O)OCC=O 313, C-H in methane, C 438; formed C-C in CC(=O)OCC=O 403, C-H in CC(=O)CO 338; ΔH 751 - 741 = 10 kJ/mol

CC(=O)C(O)C(=O)OCN(C)C + chloromethane, CCl → methane, C + CC(=O)C(O)(Cl)C(=O)OCN(C)C; broken H-C in CC(=O)C(O)C(=O)OCN(C)C 325, C-Cl in chloromethane, CCl 350; formed H-C in methane, C 438, C-Cl in CC(=O)C(O)(Cl)C(=O)OCN(C)C 258; ΔH 675 - 696 = -21 kJ/mol

CC(=O)C(O)C(=O)OCS(C)(=O)=O + methane, C → acetone, CC(C)=O + CS(=O)(=O)COC(=O)CO; broken C-C in CC(=O)C(O)C(=O)OCS(C)(=O)=O 289, C-H in methane, C 438; formed C-C in acetone, CC(C)=O 352, C-H in CS(=O)(=O)COC(=O)CO 351; ΔH 727 - 703 = 24 kJ/mol

CC(=O)COC(=O)C(C)O + chloromethane, CCl → COCC(C)=O + CC(O)C(=O)Cl; broken O-C in CC(=O)COC(=O)C(C)O 420, C-Cl in chloromethane, CCl 350; formed O-C in COCC(C)=O 347, C-Cl in CC(O)C(=O)Cl 353; ΔH 770 - 700 = 70 kJ/mol